Computed conformers (gas phase, atoms numbered as in the SMILES, hydrogens last, ±0.004 eV):

**c1ccc(O[C@H]2CCC[C@H]3CCS[C@H]3C2)cc1**

conformer: shape | energy above the lowest (eV)
1: C3-C4-O5-C6 0°; C4-O5-C6-C7 161° | 0.000
2: C3-C4-O5-C6 -1°; C4-O5-C6-C7 163° | 0.035
3: C3-C4-O5-C6 -174°; C4-O5-C6-C7 75° | 0.050

**c1ccc(O[C@H]2CCC[C@@H]3CCS[C@@H]3C2)cc1**

1: C3-C4-O5-C6 -17°; C4-O5-C6-C7 166° | 0.000
2: C3-C4-O5-C6 -5°; C4-O5-C6-C7 160° | 0.026
3: C3-C4-O5-C6 -3°; C4-O5-C6-C7 162° | 0.029
4: C3-C4-O5-C6 177°; C4-O5-C6-C7 158° | 0.110
5: C3-C4-O5-C6 -180°; C4-O5-C6-C7 77° | 0.112

**c1ccc(OC2CCCCC2)nc1**

1: C3-C4-O5-C6 178°; C4-O5-C6-C7 159°; O5 on C6 equatorial | 0.000
2: C3-C4-O5-C6 -180°; C4-O5-C6-C7 -65°; O5 on C6 equatorial | 0.149
3: C3-C4-O5-C6 -2°; C4-O5-C6-C7 -79°; O5 on C6 equatorial | 0.192

**c1ccc(O[C@H]2CCCC[C@H]3CCC[C@H]32)cc1**

1: C3-C4-O5-C6 6°; C4-O5-C6-C7 76° | 0.000
2: C3-C4-O5-C6 -170°; C4-O5-C6-C7 71° | 0.000
3: C3-C4-O5-C6 -176°; C4-O5-C6-C7 75° | 0.083
4: C3-C4-O5-C6 177°; C4-O5-C6-C7 158° | 0.085

**c1ccc(O[C@H]2CCCC[C@H]3NC[C@H]4CCC[C@H]4[C@H]3C2)cc1**

1: C3-C4-O5-C6 6°; C4-O5-C6-C7 76° | 0.000
2: C3-C4-O5-C6 -11°; C4-O5-C6-C7 160° | 0.000
3: C3-C4-O5-C6 -20°; C4-O5-C6-C7 163° | 0.010
4: C3-C4-O5-C6 154°; C4-O5-C6-C7 167° | 0.012
5: C3-C4-O5-C6 -21°; C4-O5-C6-C7 162° | 0.023

**c1ccc(O[C@H]2CCCC[C@H]3NC[C@H]4CCC[C@@H]4[C@H]3C2)cc1**

1: C3-C4-O5-C6 172°; C4-O5-C6-C7 167°; C10 on C11 axial; C15 on C14 equatorial; C17 on C18 equatorial; C20 on C19 equatorial | 0.000
2: C3-C4-O5-C6 178°; C4-O5-C6-C7 163°; C10 on C11 axial; C15 on C14 equatorial; C17 on C18 equatorial; C20 on C19 equatorial | 0.001
3: C3-C4-O5-C6 -5°; C4-O5-C6-C7 163°; C10 on C11 axial; C15 on C14 equatorial; C17 on C18 equatorial; C20 on C19 equatorial | 0.034
4: C3-C4-O5-C6 -178°; C4-O5-C6-C7 78°; C10 on C11 axial; C15 on C14 equatorial; C17 on C18 equatorial; C20 on C19 equatorial | 0.046